## Reaction enthalpies from bond strengths, computed (gas phase, 298.15 K, bond dissociation enthalpies in kJ/mol, ±3 kJ/mol)

CC(=O)OCNC(=O)C(N)N(C)C + methane, C -> CC(N)N(C)C + CC(=O)OCNC=O: ΔH 46.1 kJ/mol
  broken: C-C in CC(=O)OCNC(=O)C(N)N(C)C 348.8, C-H in methane, C 438.0
  formed: C-C in CC(N)N(C)C 344.7, C-H in CC(=O)OCNC=O 396.0

CC(=O)OCNC(=O)C(N)OC(F)(F)F + bromine, BrBr -> CC(=O)OBr + NC(OC(F)(F)F)C(=O)NCBr: ΔH 105.0 kJ/mol
  broken: O-C in CC(=O)OCNC(=O)C(N)OC(F)(F)F 356.9, Br-Br in bromine, BrBr 192.5
  formed: O-Br in CC(=O)OBr 177.8, C-Br in NC(OC(F)(F)F)C(=O)NCBr 266.6

CC(=O)OCNC(=O)C(N)c1ccccc1 + hydrogen peroxide, OO -> NC(O)c1ccccc1 + CC(=O)OCNC(=O)O: ΔH -292.8 kJ/mol
  broken: C-C in CC(=O)OCNC(=O)C(N)c1ccccc1 300.3, O-O in hydrogen peroxide, OO 209.5
  formed: C-O in NC(O)c1ccccc1 342.0, C-O in CC(=O)OCNC(=O)O 460.6

CC(C)(C)C(N)C(=O)NCC=O + hydrogen, [H][H] -> NCC(=O)NCC=O + isobutane, CC(C)C: ΔH -27.2 kJ/mol
  broken: C-C in CC(C)(C)C(N)C(=O)NCC=O 304.3, H-H in hydrogen, [H][H] 435.4
  formed: C-H in NCC(=O)NCC=O 362.0, C-H in isobutane, CC(C)C 404.9